Vibrations, calculated (gas phase, harmonic)

CN[C@H]1CCN[C@H]2CCC[C@](O)(C(=O)OC)O[C@@H]2C1, C13H24N2O4:

Harmonic vibrations (cm^-1): 38, 44, 52, 83, 93, 117, 125, 150, 157, 191, 206, 224, 242, 261, 278, 302, 306, 320, 328, 350, 376, 417, 420, 455, 461, 477, 481, 490, 525, 540, 595, 634, 719, 770, 776, 795, 808, 828, 841, 860, 879, 925, 931, 961, 964, 994, 1014, 1038, 1040, 1058, 1088, 1096, 1103, 1116, 1120, 1139, 1154, 1154, 1173, 1180, 1186, 1197, 1206, 1214, 1222, 1232, 1257, 1274, 1292, 1298, 1318, 1330, 1341, 1350, 1359, 1373, 1383, 1386, 1399, 1404, 1406, 1421, 1427, 1437, 1460, 1468, 1481, 1488, 1492, 1495, 1496, 1497, 1498, 1500, 1507, 1508, 1512, 1529, 1811, 2921, 2942, 2959, 2964, 3008, 3039, 3041, 3046, 3054, 3059, 3063, 3068, 3077, 3083, 3090, 3097, 3100, 3114, 3125, 3152, 3182, 3525, 3536, 3798
Zero-point energy: 997.5 kJ/mol
Entropy at 298.15 K (vibrations below 60 cm^-1 counted as 60): 581.5 J/(mol K)
Rotational constants (GHz): 0.514, 0.268, 0.203

CN[C@H]1CCN[C@@H]2CCC[C@](O)(C(=O)OC)O[C@@H]2C1, C13H24N2O4:

Harmonic vibrations (cm^-1): 35, 40, 54, 69, 112, 119, 131, 134, 154, 195, 209, 217, 238, 255, 259, 286, 302, 319, 326, 352, 356, 396, 410, 431, 466, 479, 489, 506, 565, 586, 640, 676, 702, 724, 767, 788, 804, 836, 845, 854, 858, 894, 906, 950, 963, 999, 1013, 1016, 1028, 1059, 1064, 1075, 1093, 1102, 1117, 1139, 1145, 1150, 1168, 1174, 1184, 1186, 1202, 1206, 1224, 1240, 1253, 1266, 1284, 1304, 1332, 1336, 1343, 1352, 1371, 1373, 1378, 1384, 1394, 1395, 1396, 1404, 1419, 1437, 1459, 1477, 1481, 1481, 1483, 1491, 1493, 1494, 1497, 1499, 1504, 1508, 1523, 1528, 1811, 2980, 3009, 3018, 3027, 3029, 3033, 3042, 3046, 3050, 3057, 3068, 3068, 3071, 3075, 3088, 3091, 3094, 3111, 3119, 3152, 3184, 3507, 3511, 3798
Zero-point energy: 996.9 kJ/mol
Entropy at 298.15 K (vibrations below 60 cm^-1 counted as 60): 582.7 J/(mol K)
Rotational constants (GHz): 0.491, 0.300, 0.233

CN[C@H]1CCNC[C@H]([C@H](O)[C@H]2CCNc3cnccc3C2)CC1, C18H30N4O:

Harmonic vibrations (cm^-1): 17, 30, 57, 63, 70, 90, 110, 114, 143, 151, 174, 197, 207, 234, 250, 254, 275, 278, 302, 325, 336, 357, 377, 387, 418, 437, 457, 471, 474, 485, 526, 546, 559, 580, 608, 622, 640, 684, 735, 750, 764, 776, 781, 801, 833, 844, 849, 871, 877, 879, 902, 924, 928, 934, 973, 977, 984, 992, 1004, 1027, 1048, 1061, 1067, 1088, 1094, 1112, 1120, 1124, 1134, 1139, 1151, 1156, 1171, 1185, 1186, 1194, 1200, 1214, 1237, 1243, 1257, 1262, 1274, 1283, 1289, 1297, 1304, 1308, 1317, 1330, 1339, 1344, 1347, 1351, 1371, 1376, 1380, 1390, 1394, 1397, 1398, 1412, 1416, 1421, 1432, 1459, 1464, 1476, 1480, 1485, 1488, 1489, 1496, 1498, 1503, 1507, 1513, 1513, 1522, 1528, 1536, 1619, 1645, 2955, 2970, 2979, 2981, 3009, 3015, 3020, 3024, 3026, 3031, 3035, 3037, 3040, 3063, 3071, 3074, 3079, 3084, 3087, 3095, 3098, 3103, 3120, 3136, 3168, 3186, 3504, 3532, 3556, 3678
Zero-point energy: 1251.9 kJ/mol
Entropy at 298.15 K (vibrations below 60 cm^-1 counted as 60): 634.9 J/(mol K)
Rotational constants (GHz): 0.433, 0.128, 0.107